## Bond dissociation enthalpy by substituent (calculated, isolated molecules, 298.15 K, machine-learned potential, ±2 kJ/mol)

substituent,molecule,product,bond dissociation enthalpy (kJ/mol)
2-thienyl,C=CCC(CO)c1cccs1,[CH2]C=C + OC[CH]c1cccs1,258
hydroxy,C=CCC(O)CO,[CH2]C=C + O[CH]CO,304
methyl,C=CCC(C)CO,[CH2]C=C + C[CH]CO,311
hydroxymethyl,C=CCC(CO)CO,[CH2]C=C + OC[CH]CO,317
trifluoromethoxy,C=CCC(CO)OC(F)(F)F,[CH2]C=C + OC[CH]OC(F)(F)F,322